# Computed proton affinities of OCN1CCN(c2ccccc2)CC1 (isolated molecules, 298.15 K, machine-learned potential, ±0.03 eV)

ion formed: atom; proton affinity (eV)
- OC[NH+]1CCN(c2ccccc2)CC1: N; 9.818